Bond strengths, calculated (gas phase, 298.15 K, some bonds left out, ±3 kJ/mol):

O=[N+]([O-])c1ccc2ccc3c(c2c1)CNCC3

bond: radicals formed | bond dissociation enthalpy (kJ/mol)
- C-H: O=[N+]([O-])c1[c]cc2ccc3c(c2c1)CNCC3 + hydrogen atom ([H]) | 484
- C-H: O=[N+]([O-])c1c[c]c2ccc3c(c2c1)CNCC3 + hydrogen atom ([H]) | 475
- C-H: O=[N+]([O-])c1ccc2[c]cc3c(c2c1)CNCC3 + hydrogen atom ([H]) | 475
- C-H: O=[N+]([O-])c1ccc2c[c]c3c(c2c1)CNCC3 + hydrogen atom ([H]) | 471
- C-H: O=[N+]([O-])c1[c]c2c3c(ccc2cc1)CCNC3 + hydrogen atom ([H]) | 479
- C-H: O=[N+]([O-])c1ccc2ccc3c(c2c1)[CH]NCC3 + hydrogen atom ([H]) | 317
- N-H: O=[N+]([O-])c1ccc2ccc3c(c2c1)C[N]CC3 + hydrogen atom ([H]) | 398
- C-H: O=[N+]([O-])c1ccc2ccc3c(c2c1)CN[CH]C3 + hydrogen atom ([H]) | 387
- C-H: O=[N+]([O-])c1ccc2ccc3c(c2c1)CNC[CH]3 + hydrogen atom ([H]) | 361

O=[N+]([O-])c1ccc2ccnnc2n1

- C-H: O=[N+]([O-])c1[c]cc2ccnnc2n1 + hydrogen atom ([H]) | 484
- C-H: O=[N+]([O-])c1c[c]c2ccnnc2n1 + hydrogen atom ([H]) | 475
- C-H: O=[N+]([O-])c1ccc2[c]cnnc2n1 + hydrogen atom ([H]) | 465
- C-H: O=[N+]([O-])c1ccc2c[c]nnc2n1 + hydrogen atom ([H]) | 466
- C-N: O=[N+][O-] + [c]1ccc2ccnnc2n1 | 264